# Calculated effects of one substituent (gas phase, 298.15 K, machine-learned potential, ±2 kJ/mol)

## Bond dissociation enthalpy

{"substituent": "carboxymethyl", "molecule": "O=C(O)CC(c1ccccc1)c1ccco1", "product": "O=C(O)CC(c1[c]cccc1)c1ccco1 + [H]", "bond_dissociation_enthalpy_kj_per_mol": 469.3}
{"substituent": "cyclopropyl", "molecule": "c1ccc(C(c2ccco2)C2CC2)cc1", "product": "[c]1ccccc1C(c1ccco1)C1CC1 + [H]", "bond_dissociation_enthalpy_kj_per_mol": 470.0}
{"substituent": "isopropyl", "molecule": "CC(C)C(c1ccccc1)c1ccco1", "product": "CC(C)C(c1[c]cccc1)c1ccco1 + [H]", "bond_dissociation_enthalpy_kj_per_mol": 470.5}
{"substituent": "allyl", "molecule": "C=CCC(c1ccccc1)c1ccco1", "product": "C=CCC(c1[c]cccc1)c1ccco1 + [H]", "bond_dissociation_enthalpy_kj_per_mol": 471.8}
{"substituent": "difluoromethyl", "molecule": "FC(F)C(c1ccccc1)c1ccco1", "product": "FC(F)C(c1[c]cccc1)c1ccco1 + [H]", "bond_dissociation_enthalpy_kj_per_mol": 471.9}
{"substituent": "H", "molecule": "c1ccc(Cc2ccco2)cc1", "product": "[c]1ccccc1Cc1ccco1 + [H]", "bond_dissociation_enthalpy_kj_per_mol": 472.2}
{"substituent": "ethynyl", "molecule": "C#CC(c1ccccc1)c1ccco1", "product": "C#CC(c1[c]cccc1)c1ccco1 + [H]", "bond_dissociation_enthalpy_kj_per_mol": 475.2}

{"substituent": "dimethylamino", "molecule": "CN(C)C(NC(=O)c1ccccc1)[N+](=O)[O-]", "product": "CN(C)C(N[C]=O)[N+](=O)[O-] + [c]1ccccc1", "bond_dissociation_enthalpy_kj_per_mol": 431.8}
{"substituent": "ethyl", "molecule": "CCC(NC(=O)c1ccccc1)[N+](=O)[O-]", "product": "CCC(N[C]=O)[N+](=O)[O-] + [c]1ccccc1", "bond_dissociation_enthalpy_kj_per_mol": 432.6}
{"substituent": "isopropyl", "molecule": "CC(C)C(NC(=O)c1ccccc1)[N+](=O)[O-]", "product": "CC(C)C(N[C]=O)[N+](=O)[O-] + [c]1ccccc1", "bond_dissociation_enthalpy_kj_per_mol": 432.8}
{"substituent": "cyclopropyl", "molecule": "O=C(NC(C1CC1)[N+](=O)[O-])c1ccccc1", "product": "O=[C]NC(C1CC1)[N+](=O)[O-] + [c]1ccccc1", "bond_dissociation_enthalpy_kj_per_mol": 432.8}
{"substituent": "methoxy", "molecule": "COC(NC(=O)c1ccccc1)[N+](=O)[O-]", "product": "COC(N[C]=O)[N+](=O)[O-] + [c]1ccccc1", "bond_dissociation_enthalpy_kj_per_mol": 433.4}
{"substituent": "vinyl", "molecule": "C=CC(NC(=O)c1ccccc1)[N+](=O)[O-]", "product": "C=CC(N[C]=O)[N+](=O)[O-] + [c]1ccccc1", "bond_dissociation_enthalpy_kj_per_mol": 434.1}
{"substituent": "methylthio", "molecule": "CSC(NC(=O)c1ccccc1)[N+](=O)[O-]", "product": "CSC(N[C]=O)[N+](=O)[O-] + [c]1ccccc1", "bond_dissociation_enthalpy_kj_per_mol": 434.8}
{"substituent": "amino", "molecule": "NC(NC(=O)c1ccccc1)[N+](=O)[O-]", "product": "NC(N[C]=O)[N+](=O)[O-] + [c]1ccccc1", "bond_dissociation_enthalpy_kj_per_mol": 435.1}
{"substituent": "acetoxy", "molecule": "CC(=O)OC(NC(=O)c1ccccc1)[N+](=O)[O-]", "product": "CC(=O)OC(N[C]=O)[N+](=O)[O-] + [c]1ccccc1", "bond_dissociation_enthalpy_kj_per_mol": 435.5}
{"substituent": "hydroxymethyl", "molecule": "O=C(NC(CO)[N+](=O)[O-])c1ccccc1", "product": "O=[C]NC(CO)[N+](=O)[O-] + [c]1ccccc1", "bond_dissociation_enthalpy_kj_per_mol": 435.7}
{"substituent": "mercapto", "molecule": "O=C(NC(S)[N+](=O)[O-])c1ccccc1", "product": "O=[C]NC(S)[N+](=O)[O-] + [c]1ccccc1", "bond_dissociation_enthalpy_kj_per_mol": 436.3}
{"substituent": "ethynyl", "molecule": "C#CC(NC(=O)c1ccccc1)[N+](=O)[O-]", "product": "C#CC(N[C]=O)[N+](=O)[O-] + [c]1ccccc1", "bond_dissociation_enthalpy_kj_per_mol": 436.3}
{"substituent": "chloro", "molecule": "O=C(NC(Cl)[N+](=O)[O-])c1ccccc1", "product": "O=[C]NC(Cl)[N+](=O)[O-] + [c]1ccccc1", "bond_dissociation_enthalpy_kj_per_mol": 436.4}
{"substituent": "bromo", "molecule": "O=C(NC(Br)[N+](=O)[O-])c1ccccc1", "product": "O=[C]NC(Br)[N+](=O)[O-] + [c]1ccccc1", "bond_dissociation_enthalpy_kj_per_mol": 437.2}
{"substituent": "carbamoyl", "molecule": "NC(=O)C(NC(=O)c1ccccc1)[N+](=O)[O-]", "product": "NC(=O)C(N[C]=O)[N+](=O)[O-] + [c]1ccccc1", "bond_dissociation_enthalpy_kj_per_mol": 437.4}
{"substituent": "acetamido", "molecule": "CC(=O)NC(NC(=O)c1ccccc1)[N+](=O)[O-]", "product": "CC(=O)NC(N[C]=O)[N+](=O)[O-] + [c]1ccccc1", "bond_dissociation_enthalpy_kj_per_mol": 438.8}
{"substituent": "trifluoromethyl", "molecule": "O=C(NC([N+](=O)[O-])C(F)(F)F)c1ccccc1", "product": "O=[C]NC([N+](=O)[O-])C(F)(F)F + [c]1ccccc1", "bond_dissociation_enthalpy_kj_per_mol": 439.2}
{"substituent": "carboxy", "molecule": "O=C(NC(C(=O)O)[N+](=O)[O-])c1ccccc1", "product": "O=[C]NC(C(=O)O)[N+](=O)[O-] + [c]1ccccc1", "bond_dissociation_enthalpy_kj_per_mol": 440.0}
{"substituent": "cyano", "molecule": "N#CC(NC(=O)c1ccccc1)[N+](=O)[O-]", "product": "N#CC(N[C]=O)[N+](=O)[O-] + [c]1ccccc1", "bond_dissociation_enthalpy_kj_per_mol": 441.9}
{"substituent": "nitro", "molecule": "O=C(NC([N+](=O)[O-])[N+](=O)[O-])c1ccccc1", "product": "O=[C]NC([N+](=O)[O-])[N+](=O)[O-] + [c]1ccccc1", "bond_dissociation_enthalpy_kj_per_mol": 442.0}

## Proton affinity

{"substituent": "cyano", "molecule": "N#CCNc1cccc([N+](=O)[O-])c1", "product": "N#CC[NH2+]c1cccc([N+](=O)[O-])c1", "proton_affinity_kj_per_mol": 817.4}
{"substituent": "fluoro", "molecule": "O=[N+]([O-])c1cccc(NCF)c1", "product": "O=[N+]([O-])c1cccc([NH2+]CF)c1", "proton_affinity_kj_per_mol": 821.4}
{"substituent": "bromo", "molecule": "O=[N+]([O-])c1cccc(NCBr)c1", "product": "O=[N+]([O-])c1cccc([NH2+]CBr)c1", "proton_affinity_kj_per_mol": 828.0}
{"substituent": "chloro", "molecule": "O=[N+]([O-])c1cccc(NCCl)c1", "product": "O=[N+]([O-])c1cccc([NH2+]CCl)c1", "proton_affinity_kj_per_mol": 829.0}
{"substituent": "hydroxy", "molecule": "O=[N+]([O-])c1cccc(NCO)c1", "product": "O=[N+]([O-])c1cccc([NH2+]CO)c1", "proton_affinity_kj_per_mol": 858.2}
{"substituent": "formyl", "molecule": "O=CCNc1cccc([N+](=O)[O-])c1", "product": "O=CC[NH2+]c1cccc([N+](=O)[O-])c1", "proton_affinity_kj_per_mol": 859.3}
{"substituent": "methylthio", "molecule": "CSCNc1cccc([N+](=O)[O-])c1", "product": "CSC[NH2+]c1cccc([N+](=O)[O-])c1", "proton_affinity_kj_per_mol": 860.4}
{"substituent": "carboxy", "molecule": "O=C(O)CNc1cccc([N+](=O)[O-])c1", "product": "O=C(O)C[NH2+]c1cccc([N+](=O)[O-])c1", "proton_affinity_kj_per_mol": 863.2}
{"substituent": "acetoxy", "molecule": "CC(=O)OCNc1cccc([N+](=O)[O-])c1", "product": "CC(=O)OC[NH2+]c1cccc([N+](=O)[O-])c1", "proton_affinity_kj_per_mol": 864.4}
{"substituent": "methoxy", "molecule": "COCNc1cccc([N+](=O)[O-])c1", "product": "COC[NH2+]c1cccc([N+](=O)[O-])c1", "proton_affinity_kj_per_mol": 865.9}
{"substituent": "H", "molecule": "CNc1cccc([N+](=O)[O-])c1", "product": "C[NH2+]c1cccc([N+](=O)[O-])c1", "proton_affinity_kj_per_mol": 867.8}
{"substituent": "methoxycarbonyl", "molecule": "COC(=O)CNc1cccc([N+](=O)[O-])c1", "product": "COC(=O)C[NH2+]c1cccc([N+](=O)[O-])c1", "proton_affinity_kj_per_mol": 876.3}
{"substituent": "vinyl", "molecule": "C=CCNc1cccc([N+](=O)[O-])c1", "product": "C=CC[NH2+]c1cccc([N+](=O)[O-])c1", "proton_affinity_kj_per_mol": 879.9}
{"substituent": "methyl", "molecule": "CCNc1cccc([N+](=O)[O-])c1", "product": "CC[NH2+]c1cccc([N+](=O)[O-])c1", "proton_affinity_kj_per_mol": 881.0}
{"substituent": "ethyl", "molecule": "CCCNc1cccc([N+](=O)[O-])c1", "product": "CCC[NH2+]c1cccc([N+](=O)[O-])c1", "proton_affinity_kj_per_mol": 886.1}
{"substituent": "cyclopropyl", "molecule": "O=[N+]([O-])c1cccc(NCC2CC2)c1", "product": "O=[N+]([O-])c1cccc([NH2+]CC2CC2)c1", "proton_affinity_kj_per_mol": 891.0}
{"substituent": "phenyl", "molecule": "O=[N+]([O-])c1cccc(NCc2ccccc2)c1", "product": "O=[N+]([O-])c1cccc([NH2+]Cc2ccccc2)c1", "proton_affinity_kj_per_mol": 894.5}
{"substituent": "tert-butyl", "molecule": "CC(C)(C)CNc1cccc([N+](=O)[O-])c1", "product": "CC(C)(C)C[NH2+]c1cccc([N+](=O)[O-])c1", "proton_affinity_kj_per_mol": 896.4}
{"substituent": "benzyl", "molecule": "O=[N+]([O-])c1cccc(NCCc2ccccc2)c1", "product": "O=[N+]([O-])c1cccc([NH2+]CCc2ccccc2)c1", "proton_affinity_kj_per_mol": 901.5}
{"substituent": "aminomethyl", "molecule": "NCCNc1cccc([N+](=O)[O-])c1", "product": "NCC[NH2+]c1cccc([N+](=O)[O-])c1", "proton_affinity_kj_per_mol": 910.5}